Geometry, computed (isolated molecules, Å, at the energy minimum)

31
C11H19N
H -1.62 0.82 0.28
C 0.04 0.41 -3.02
H -0.68 0.49 -3.82
H 1.91 1.06 -2.27
N 0.57 -0.48 -0.81
H 1.36 1.80 -3.88
H 0.44 -1.98 2.21
H 0.62 1.31 3.94
C 1.16 1.13 -3.05
H 0.08 -2.38 -0.11
C 0.37 -1.39 0.22
H -0.73 0.26 3.49
H -3.79 -1.00 -1.61
H -2.53 -2.07 -2.44
H 2.75 1.31 2.56
C -0.35 -0.55 -1.93
C 0.55 -1.15 1.53
C 2.46 0.34 2.15
C 0.35 0.34 3.51
H 2.91 -0.44 2.78
C 0.94 0.18 2.12
C -2.76 -1.17 -1.87
H -3.13 1.08 -0.58
H -0.29 -1.57 -2.33
C -2.06 0.92 -0.71
H 0.73 -0.44 4.18
H -1.63 1.80 -1.19
H 0.70 0.47 -0.48
H 0.54 0.98 1.49
H 2.89 0.24 1.16
C -1.80 -0.31 -1.52
SMILES: C=C[C@@H](N/C=C\C(C)C)C(=C)C

27
C9H14F3N
F 3.30 -0.76 -2.77
H 1.36 0.38 -1.41
F 3.85 0.43 -1.06
C 0.93 -1.69 -1.69
C -0.52 0.56 0.50
H -3.19 0.72 -0.14
N 1.66 -0.54 0.40
H -1.85 2.93 0.06
F 3.78 -1.71 -0.90
H -0.76 3.15 1.42
C -1.69 2.68 1.11
H 0.60 -0.13 2.13
C 0.53 -0.04 1.05
H -0.61 0.63 -0.58
H -3.79 0.97 1.50
H -2.97 -0.54 1.07
C 3.17 -0.65 -1.44
H 0.97 -1.72 -2.78
C -1.64 1.17 1.30
C -2.98 0.54 0.91
H -1.45 0.96 2.36
H 2.09 -1.33 0.86
H 0.14 -2.58 0.05
H -2.51 3.12 1.68
C 0.21 -2.60 -1.03
H -0.33 -3.37 -1.56
C 1.71 -0.58 -1.03
SMILES: C=C[C@@H](N/C=C/C(C)C)C(F)(F)F

27
C9H14F3N
H -0.90 -3.10 1.42
C -0.16 0.05 -1.34
H -1.77 -1.08 -2.00
H 2.99 -0.25 0.53
C 2.66 1.82 0.31
H -0.87 -3.43 -0.31
F 0.07 2.54 1.42
C 3.35 0.76 0.71
H 0.55 0.12 0.56
C 1.34 1.74 -0.41
H 3.04 2.82 0.48
H -3.26 -2.50 -0.53
H 4.30 0.88 1.22
C -0.67 -2.68 0.45
H 1.49 2.02 -1.46
H -1.31 -0.70 0.97
F 0.92 4.02 0.10
F -0.75 2.83 -0.55
C -1.52 -1.43 0.18
C 0.39 2.79 0.14
N 0.77 0.42 -0.37
H -3.62 -0.88 0.07
H -3.27 -2.19 1.21
H 0.02 0.47 -2.32
C -3.01 -1.77 0.24
C -1.18 -0.80 -1.14
H 0.39 -2.44 0.41
SMILES: C=C[C@@H](N/C=C\C(C)C)C(F)(F)F

34
C14H18ClN
C -1.24 -0.25 1.69
C 0.82 -1.47 1.81
H -0.90 -5.15 -0.51
H 1.54 -2.14 1.35
C -1.10 -3.08 -0.17
H 1.15 3.16 0.01
H -2.12 0.04 1.14
C -0.55 -1.69 -0.29
H 2.58 2.00 -1.81
Cl 0.40 0.49 5.25
C 0.43 3.40 -0.78
H 0.48 -4.09 -1.13
C 0.44 2.33 -1.86
H 0.76 0.59 -0.54
C 0.12 -0.13 3.66
N -1.48 -0.88 -1.07
H -2.00 -1.44 -1.73
C 1.81 2.27 -2.54
H 1.82 1.54 -3.34
H -1.71 0.74 -2.34
H 0.70 4.38 -1.19
H -1.74 0.92 3.43
H 2.07 3.25 -2.96
H 1.94 -1.26 3.64
C 1.05 -0.98 3.09
C -0.32 -1.11 1.10
C 0.08 0.99 -1.28
H -0.31 2.58 -2.61
C -1.03 0.24 2.97
C -0.48 -4.16 -0.63
H -0.55 3.48 -0.31
H -2.05 -3.17 0.34
C -1.03 0.32 -1.61
H 0.43 -1.74 -0.79
SMILES: C=C[C@@H](N/C=C/C(C)C)c1ccc(Cl)cc1